## Bonds broken and formed, computed (isolated molecules, 298.15 K, bond dissociation enthalpies in kJ/mol, machine-learned potential, ±2 kJ/mol)

CC1CCCC(Cl)N1 + N → NCl + CC1CCCCN1
Broken: Cl-C in CC1CCCC(Cl)N1 350, N-H in N 449
Formed: Cl-N in NCl 256, C-H in CC1CCCCN1 385
ΔH = 799 - 641 = 158 kJ/mol